**Vibrations (calculated, isolated molecules, harmonic)**

**C#CC[C@H]1COC(=O)[C@H]1c1ccccc1, C13H12O2**

Vibrational wavenumbers, cm⁻¹: 35, 54, 73, 80, 129, 172, 187, 226, 289, 318, 341, 358, 409, 472, 490, 537, 596, 627, 648, 655, 659, 709, 716, 733, 773, 824, 859, 875, 906, 934, 947, 980, 989, 1005, 1008, 1020, 1029, 1053, 1093, 1106, 1135, 1174, 1184, 1206, 1215, 1223, 1235, 1251, 1313, 1319, 1334, 1357, 1376, 1395, 1402, 1478, 1487, 1530, 1536, 1632, 1654, 1846, 2176, 3021, 3039, 3060, 3089, 3100, 3141, 3165, 3185, 3195, 3206, 3213, 3461
Zero-point energy: 5.905 eV
Entropy at 298.15 K (vibrations below 60 cm^-1 counted as 60): 475.3 J/(mol K)
Rotational constants (GHz): 0.875, 0.464, 0.357

**C=C(C)[C@H]1C(=O)OC[C@H]1C#N, C8H9NO2**

Vibrational wavenumbers, cm⁻¹: 62, 74, 114, 152, 156, 195, 237, 265, 351, 428, 451, 478, 514, 562, 661, 677, 706, 740, 823, 900, 910, 933, 991, 1023, 1051, 1073, 1078, 1090, 1118, 1183, 1233, 1260, 1282, 1311, 1331, 1355, 1411, 1423, 1459, 1497, 1501, 1537, 1706, 1859, 2299, 3030, 3078, 3086, 3093, 3116, 3136, 3150, 3152, 3243
Zero-point energy: 4.311 eV
Entropy at 298.15 K (vibrations below 60 cm^-1 counted as 60): 421.4 J/(mol K)
Rotational constants (GHz): 1.483, 1.111, 0.784

**C=C(C)[C@H]1C(=O)OC[C@H]1[C@H]1CO1, C9H12O3**

Vibrational wavenumbers, cm⁻¹: 60, 62, 88, 127, 163, 188, 200, 246, 304, 326, 339, 433, 463, 538, 558, 618, 709, 731, 760, 810, 864, 883, 918, 936, 941, 963, 1009, 1022, 1031, 1052, 1071, 1086, 1107, 1160, 1168, 1174, 1194, 1236, 1246, 1257, 1288, 1294, 1334, 1378, 1401, 1417, 1454, 1472, 1489, 1501, 1529, 1537, 1707, 1847, 3005, 3028, 3061, 3086, 3093, 3112, 3128, 3131, 3142, 3155, 3209, 3254
Zero-point energy: 5.399 eV
Entropy at 298.15 K (vibrations below 60 cm^-1 counted as 60): 443.0 J/(mol K)
Rotational constants (GHz): 1.139, 0.941, 0.627

**C=C(C)[C@H]1C(=O)OC[C@@H]1[C@H]1CO1, C9H12O3**

Vibrational wavenumbers, cm⁻¹: 56, 70, 92, 134, 158, 194, 217, 221, 281, 335, 417, 454, 479, 540, 552, 614, 649, 693, 726, 808, 881, 892, 912, 931, 938, 973, 1016, 1025, 1052, 1075, 1083, 1091, 1121, 1162, 1174, 1177, 1186, 1224, 1263, 1267, 1292, 1324, 1348, 1391, 1414, 1431, 1448, 1454, 1486, 1510, 1532, 1540, 1705, 1845, 3000, 3030, 3057, 3065, 3104, 3120, 3124, 3137, 3139, 3154, 3219, 3239
Zero-point energy: 5.408 eV
Entropy at 298.15 K (vibrations below 60 cm^-1 counted as 60): 440.5 J/(mol K)
Rotational constants (GHz): 1.188, 0.907, 0.616